# Isomers (calculated, gas phase, 298.15 K)

## C5H11NO (±1.4 kJ/mol)

| isomer | enthalpy above the lowest of these (kJ/mol) |
| --- | --- |
| CC[C@H](C)C(N)=O | 0.0 |
| CCCC(=O)CN | 79.9 |
| C=C(C)[C@](C)(N)O | 103.2 |
| N[C@H]1CCCOC1 | 104.9 |
| C/C=C/OCCN | 173.3 |
| CC(C)C/C=N/O | 214.3 |

## C7H13ClF4N6O2Si (±1.3 kJ/mol)

| isomer | enthalpy above the lowest of these (kJ/mol) |
| --- | --- |
| COCON[C@](N)(Cl)[Si@@](C)(CF)n1nnc(C(F)(F)F)n1 | 0.0 |
| COCON[C@](N)(Cl)[Si@](C)(CF)n1nnc(C(F)(F)F)n1 | 6.8 |

## C7H7N (±0.8 kJ/mol)

| isomer | enthalpy above the lowest of these (kJ/mol) |
| --- | --- |
| C#CC/C=C(/C)C#N | 0.0 |
| C#CC/C=C(\C)C#N | 7.3 |

## C4H4N2O3 (±1.7 kJ/mol)

| isomer | enthalpy above the lowest of these (kJ/mol) |
| --- | --- |
| O=c1cc(O)[nH]c(=O)[nH]1 | 0.0 |
| C#CN(C(N)=O)C(=O)O | 170.9 |
| N#CN(C(=O)O)[C@H]1CO1 | 247.3 |
| O=[N+]([O-])c1ccc(O)[nH]1 | 407.5 |
| O=[N+]([O-])Nc1ccco1 | 509.5 |

## C12H14O3 (±1 kJ/mol)

| isomer | enthalpy above the lowest of these (kJ/mol) |
| --- | --- |
| O=C1O[C@H](CO)C[C@H]1Cc1ccccc1 | 0.0 |
| O=C1O[C@H](CO)C[C@@H]1Cc1ccccc1 | 1.2 |

## C11H18 (±2 kJ/mol)

| isomer | enthalpy above the lowest of these (kJ/mol) |
| --- | --- |
| C1CC[C@]23CC[C@H]2CC[C@@H]3C1 | 0.0 |
| C=C(C)C1=CCC[C@H]1C(C)C | 31.1 |

## C11H11NO5 (±3 kJ/mol)

| isomer | enthalpy above the lowest of these (kJ/mol) |
| --- | --- |
| CC(=O)OCOC(=O)c1cccc(C(N)=O)c1 | 0.0 |
| COC(=O)c1cccc(C(=O)NCC(=O)O)c1 | 0.0 |
| CC(=O)Oc1cccc(C(=O)NCC(=O)O)c1 | 0.9 |
| CC(=O)OCC(=O)O/N=C/Oc1ccccc1 | 284.1 |
| O=CC[C@H](CC(=O)O)c1ccc([N+](=O)[O-])cc1 | 339.2 |
| COC(=O)CC(=O)Cc1ccc([N+](=O)[O-])cc1 | 364.7 |
| O=C(O)C/C=C\OCc1ccc([N+](=O)[O-])cc1 | 416.7 |
| O=C(C[C@H]1CO1)[C@H](O)c1ccc([N+](=O)[O-])cc1 | 509.0 |

## C11H20N3OP (±1.1 kJ/mol)

| isomer | enthalpy above the lowest of these (kJ/mol) |
| --- | --- |
| CP(C)[C@H]1CCNC[C@H]1CCc1cnon1 | 0.0 |
| CP(C)[C@H]1CCNC[C@@H]1CCc1cnon1 | 1.3 |